## Torsional energies, computed (isolated molecules, the rest relaxed at each angle, atoms numbered as in the SMILES, hydrogens last, machine-learned potential, ±0.1 kcal/mol)

### C#CC/C(C)=N/O

C2-C3-C4-C5 angle (degrees),energy (kcal/mol)
0,2.6
60,0.0
120,3.8
180,1.9
240,3.8
300,0.0

### CO[SiH2]Cl

C1-O2-Si3-Cl4 angle (degrees),energy (kcal/mol)
0,1.7
60,0.0
120,2.2
180,2.3
240,2.2
300,0.0

### NCc1ccncc1

N1-C2-C3-C4 angle (degrees),energy (kcal/mol)
0,0.1
60,0.2
120,0.2
180,0.1
240,0.2
300,0.2

### CC(C)[C@@H]1CCCO1

C1-C2-C4-C5 angle (degrees),energy (kcal/mol)
0,5.0
60,0.6
120,6.7
180,0.9
240,5.0
300,0.0